## Conformers of C#C[C@H]1CC(=O)N(O)C1, computed (isolated molecules, atoms numbered as in the SMILES, hydrogens last, ±0.4 kJ/mol)

conformer: shape | relative energy (kJ/mol)
1: C5-N7-O8-H14 -9°; hydrogen bond O8-H···O6 2.07 Å | 0.0
2: C5-N7-O8-H14 9°; hydrogen bond O8-H···O6 2.07 Å | 3.5